## Electron affinities of radicals, computed (isolated molecules, 298.15 K, ±0.4 kcal/mol)

radical                   anion                      electron affinity (kcal/mol)
CC(C)(Br)C[O]             CC(C)(Br)C[O-]             55.1
[CH2]S(=O)(=O)CC(C)(C)Br  [CH2-]S(=O)(=O)CC(C)(C)Br  60.2